Isomers (calculated, isolated molecules, 298.15 K)

C5H5NO3 (±0.4 kcal/mol)

isomer,enthalpy above the lowest of these (kcal/mol)
Cc1nc(C(=O)O)co1,0.0
CC(=O)c1nc(O)co1,20.5
COc1coc(C=O)n1,39.4

C8H11F3 (±0.2 kcal/mol)

isomer,enthalpy above the lowest of these (kcal/mol)
C/C(=C\C(F)(F)F)C1CCC1,0.0
C/C(=C/C(F)(F)F)C1CCC1,1.1

C9H9ClOS (±0.5 kcal/mol)

isomer,enthalpy above the lowest of these (kcal/mol)
CC(=O)SCc1ccc(Cl)cc1,0.0
O=C(CCl)SCc1ccccc1,6.7
CC(=S)OCc1ccc(Cl)cc1,14.7

C2H6S (±0.17 kcal/mol)

isomer,enthalpy above the lowest of these (kcal/mol)
CCS,0.0
dimethyl sulfide (CSC),2.2

C6H8F3N (±0.5 kcal/mol)

isomer,enthalpy above the lowest of these (kcal/mol)
CC/C=C/C=N/C(F)(F)F,0.0
CC#CC[C@@H](N)C(F)(F)F,15.5
NC[C@@H]1C=C(C(F)(F)F)C1,18.0

C9H11NOS (±0.2 kcal/mol)

isomer,enthalpy above the lowest of these (kcal/mol)
COc1ccc([C@@H]2C[N@@]2S)cc1,0.0
COc1ccc([C@@H]2C[N@]2S)cc1,1.6

C9H5FO3 (±0.6 kcal/mol)

isomer,enthalpy above the lowest of these (kcal/mol)
O=C(O)c1ccc2cc(F)oc2c1,0.0
O=C(O)c1cc2ccc(F)cc2o1,1.2

C15H16N6O (±0.9 kcal/mol)

isomer,enthalpy above the lowest of these (kcal/mol)
CN(c1cnccc1O)c1cccc(Cc2ncn[nH]2)c1N,0.0
Cc1cc2ncc(C(=O)Nc3ccc[nH]3)c(N(C)C)c2nn1,17.2